Proton affinities, calculated (isolated molecules, 298.15 K, from a machine-learned potential, ±2 kJ/mol):

NCCNS(=O)(=O)CC(F)(F)F:

ion formed                   atom  proton affinity (kJ/mol)
[NH3+]CCNS(=O)(=O)CC(F)(F)F  N     927

NCCNS(=O)(=O)CC1CC1:

ion formed                atom  proton affinity (kJ/mol)
[NH3+]CCNS(=O)(=O)CC1CC1  N     952

NCCNS(=O)(=O)CC=O:

ion formed              atom  proton affinity (kJ/mol)
[NH3+]CCNS(=O)(=O)CC=O  N     951

NCCNS(=O)(=O)CCN:

ion formed             atom  proton affinity (kJ/mol)
NCCS(=O)(=O)NCC[NH3+]  N     981
NCCNS(=O)(=O)CC[NH3+]  N     970